Computed electron affinities of radicals (isolated molecules, 298.15 K, from a machine-learned potential, ±1.9 kJ/mol):

| radical | anion | electron affinity (kJ/mol) |
| --- | --- | --- |
| C=C[N]C(C=C)SC | C=C[N-]C(C=C)SC | 160 |
| [NH]C=CBr | [NH-]C=CBr | 162 |
| O=C1CCC[C]1Br | O=C1CCC[C-]1Br | 193 |
| O=C1[CH]CCC1Br | O=C1[CH-]CCC1Br | 205 |
| [CH2]C(=O)OBCN(C)C | [CH2-]C(=O)OBCN(C)C | 219 |
| [CH2]S(=O)(=O)CP(C)C | [CH2-]S(=O)(=O)CP(C)C | 227 |
| CP(C)[CH]S(C)(=O)=O | CP(C)[CH-]S(C)(=O)=O | 230 |
| O=C([CH]CO)CCF | O=C([CH-]CO)CCF | 233 |
| [O]N=Cc1cncnn1 | [O-]N=Cc1cncnn1 | 245 |
| [O]CCC(=O)CCF | O=C(CC[O-])CCF | 246 |
| O=C([CH]CF)CCO | O=C([CH-]CF)CCO | 253 |
| [C]#CCc1ccc(F)s1 | [C-]#CCc1ccc(F)s1 | 314 |